Conformers (computed, gas phase, atoms numbered as in the SMILES, hydrogens last, ±0.1 kcal/mol)

CO[C@@H](C=O)CC(F)(F)F

| conformer | shape | relative energy (kcal/mol) |
| --- | --- | --- |
| 1 | C1-O2-C3-C4 96°; O2-C3-C4-O5 155°; O2-C3-C6-C7 82°; C3-C6-C7-F8 63° | 0.00 |
| 2 | C1-O2-C3-C4 164°; O2-C3-C4-O5 176°; O2-C3-C6-C7 -48°; C3-C6-C7-F8 -45° | 0.24 |
| 3 | C1-O2-C3-C4 162°; O2-C3-C4-O5 148°; O2-C3-C6-C7 114°; C3-C6-C7-F8 179° | 0.37 |
| 4 | C1-O2-C3-C4 74°; O2-C3-C4-O5 -112°; O2-C3-C6-C7 176°; C3-C6-C7-F8 -59° | 0.56 |
| 5 | C1-O2-C3-C4 70°; O2-C3-C4-O5 8°; O2-C3-C6-C7 167°; C3-C6-C7-F8 -55° | 1.28 |

CO[C@@H](C=O)CCC(=O)O

| conformer | shape | relative energy (kcal/mol) |
| --- | --- | --- |
| 1 | C1-O2-C3-C4 72°; O2-C3-C4-O5 4°; O2-C3-C6-C7 63°; C3-C6-C7-C8 71°; C6-C7-C8-O9 5° | 0.00 |
| 2 | C1-O2-C3-C4 74°; O2-C3-C4-O5 -154°; O2-C3-C6-C7 55°; C3-C6-C7-C8 68°; C6-C7-C8-O9 5° | 0.25 |
| 3 | C1-O2-C3-C4 83°; O2-C3-C4-O5 -168°; O2-C3-C6-C7 61°; C3-C6-C7-C8 63°; C6-C7-C8-O9 -86° | 0.94 |
| 4 | C1-O2-C3-C4 89°; O2-C3-C4-O5 179°; O2-C3-C6-C7 72°; C3-C6-C7-C8 -59°; C6-C7-C8-O9 111° | 0.99 |
| 5 | C1-O2-C3-C4 72°; O2-C3-C4-O5 5°; O2-C3-C6-C7 -56°; C3-C6-C7-C8 -177°; C6-C7-C8-O9 7° | 1.09 |

CO[C@@H](C=O)CCN

| conformer | shape | relative energy (kcal/mol) |
| --- | --- | --- |
| 1 | C1-O2-C3-C4 73°; O2-C3-C4-O5 2°; O2-C3-C6-C7 67°; C3-C6-C7-N8 65°; C6-C7-N8-H18 76° | 0.00 |
| 2 | C1-O2-C3-C4 73°; O2-C3-C4-O5 -5°; O2-C3-C6-C7 -52°; C3-C6-C7-N8 -59°; C6-C7-N8-H18 86° | 0.17 |
| 3 | C1-O2-C3-C4 164°; O2-C3-C4-O5 165°; O2-C3-C6-C7 -55°; C3-C6-C7-N8 73°; C6-C7-N8-H18 172° | 0.29 |
| 4 | C1-O2-C3-C4 72°; O2-C3-C4-O5 -153°; O2-C3-C6-C7 59°; C3-C6-C7-N8 61°; C6-C7-N8-H18 -67° | 0.43 |
| 5 | C1-O2-C3-C4 73°; O2-C3-C4-O5 -104°; O2-C3-C6-C7 178°; C3-C6-C7-N8 66°; C6-C7-N8-H18 -166° | 0.88 |

CO[C@@H](C=O)C[N+](=O)[O-]

| conformer | shape | relative energy (kcal/mol) |
| --- | --- | --- |
| 1 | C1-O2-C3-C4 93°; O2-C3-C4-O5 160°; O2-C3-C6-N7 68°; C3-C6-N7-O8 33° | 0.00 |
| 2 | C1-O2-C3-C4 166°; O2-C3-C4-O5 -177°; O2-C3-C6-N7 -49°; C3-C6-N7-O8 128° | 0.18 |
| 3 | C1-O2-C3-C4 152°; O2-C3-C4-O5 135°; O2-C3-C6-N7 169°; C3-C6-N7-O8 154° | 1.69 |
| 4 | C1-O2-C3-C4 93°; O2-C3-C4-O5 131°; O2-C3-C6-N7 171°; C3-C6-N7-O8 -29° | 2.38 |

CO[C@@H](C=O)Cc1ccc(F)cc1

| conformer | shape | relative energy (kcal/mol) |
| --- | --- | --- |
| 1 | C1-O2-C3-C4 76°; O2-C3-C4-O5 -158°; O2-C3-C6-C7 67°; C3-C6-C7-C8 97° | 0.00 |
| 2 | C1-O2-C3-C4 129°; O2-C3-C4-O5 169°; O2-C3-C6-C7 64°; C3-C6-C7-C8 88° | 0.56 |
| 3 | C1-O2-C3-C4 74°; O2-C3-C4-O5 2°; O2-C3-C6-C7 69°; C3-C6-C7-C8 -78° | 0.69 |
| 4 | C1-O2-C3-C4 72°; O2-C3-C4-O5 -127°; O2-C3-C6-C7 178°; C3-C6-C7-C8 -78° | 0.92 |
| 5 | C1-O2-C3-C4 155°; O2-C3-C4-O5 129°; O2-C3-C6-C7 159°; C3-C6-C7-C8 -84° | 1.42 |

COC[C@@H](C=O)C(C)=O

| conformer | shape | relative energy (kcal/mol) |
| --- | --- | --- |
| 1 | C1-O2-C3-C4 -177°; O2-C3-C4-C5 62°; C3-C4-C5-O6 -157°; C3-C4-C7-C8 162° | 0.00 |
| 2 | C1-O2-C3-C4 179°; O2-C3-C4-C5 177°; C3-C4-C5-O6 -15°; C3-C4-C7-C8 95° | 0.71 |
| 3 | C1-O2-C3-C4 -178°; O2-C3-C4-C5 66°; C3-C4-C5-O6 138°; C3-C4-C7-C8 164° | 1.00 |
| 4 | C1-O2-C3-C4 173°; O2-C3-C4-C5 -69°; C3-C4-C5-O6 -42°; C3-C4-C7-C8 29° | 1.08 |
| 5 | C1-O2-C3-C4 -178°; O2-C3-C4-C5 -65°; C3-C4-C5-O6 172°; C3-C4-C7-C8 -107° | 1.43 |